## Reaction enthalpies from bond strengths, calculated (gas phase, 298.15 K, bond dissociation enthalpies in kJ/mol, machine-learned potential, ±1.8 kJ/mol)

N#CCCOO + hydrogen, [H][H] -> water, O + N#CCCO: ΔH -319.6 kJ/mol
  broken: O-O in N#CCCOO 186.7, H-H in hydrogen, [H][H] 435.4
  formed: O-H in water, O 496.4, O-H in N#CCCO 445.3

NC(=O)COO + hydrogen, [H][H] -> water, O + NC(=O)CO: ΔH -321.2 kJ/mol
  broken: O-O in NC(=O)COO 182.0, H-H in hydrogen, [H][H] 435.4
  formed: O-H in water, O 496.4, O-H in NC(=O)CO 442.2

NCCOO + chlorine, ClCl -> OOCCCl + NCl: ΔH 0.2 kJ/mol
  broken: C-N in NCCOO 369.2, Cl-Cl in chlorine, ClCl 242.0
  formed: C-Cl in OOCCCl 354.6, N-Cl in NCl 256.4